Distorted molecules, calculated positions (Å) and forces (meV/Å, ±9). Atoms in the order of the SMILES, hydrogens last

## CC#CC[C@@H](F)CCl

Energy above the relaxed shape: 969 meV

atom x y z Fx Fy Fz
C1 -1.648 2.665 0.030 13 11 -10
C2 -0.715 1.592 0.360 12 -15 10
C3 0.055 0.710 0.653 34 27 18
C4 0.987 -0.373 0.955 653 444 389
C5 1.298 -1.193 -0.288 604 1474 1582
F6 2.268 -2.124 0.043 -389 -84 -203
C7 0.047 -1.780 -0.724 2234 -5324 -5152
Cl8 -0.701 -2.981 0.270 -498 -89 1000
H9 -2.286 2.378 -0.804 -7 -2 -5
H10 -1.111 3.570 -0.249 -4 -8 4
H11 -2.285 2.895 0.880 -4 -2 12
H12 1.925 0.030 1.334 -15 88 142
H13 0.575 -1.033 1.718 13 -14 -7
H14 1.719 -0.545 -1.061 -200 -145 -50
H15 -0.620 -1.171 -1.222 -1425 1641 -231
H16 0.431 -2.516 -1.727 -1023 1995 2500

Bond to hydrogen, length, relaxed length, force on H away from its neighbour:
C1–H9 1.089 1.089 8
C1–H10 1.089 1.089 -10
C1–H11 1.087 1.087 11
C4–H12 1.089 1.089 69
C4–H13 1.090 1.090 -1
C5–H14 1.093 1.093 -128
C7–H15 1.031 1.086 2002
C7–H16 1.302 1.085 -3355

## COC(=O)[C@@H]1O[C@@H]1C

Energy above the relaxed shape: 1526 meV

atom x y z Fx Fy Fz
C1 0.926 1.779 2.016 -3607 874 3422
O2 -0.089 0.811 1.613 1086 1974 893
C3 0.408 -0.045 0.727 -8824 -725 2631
O4 1.448 -0.129 0.332 8606 -163 -2977
C5 -0.741 -0.897 0.348 -2017 -3572 -1940
O6 -0.302 -2.203 -0.352 -1249 2423 -68
C7 -0.988 -1.208 -1.163 -1591 -305 2660
C8 -0.236 -0.508 -2.250 1581 -4356 791
H9 1.302 2.325 1.226 493 1133 -1699
H10 0.404 2.457 2.848 972 -1292 -2184
H11 1.690 1.302 2.530 1490 -1090 673
H12 -1.666 -1.122 1.040 2271 864 -1283
H13 -2.130 -1.421 -1.326 2309 153 3
H14 -0.678 0.354 -2.482 -1799 3369 -1160
H15 -0.165 -1.201 -3.103 -194 481 85
H16 0.771 -0.349 -1.917 475 230 153

Bond to hydrogen, length, relaxed length, force on H away from its neighbour:
C1–H9 1.031 1.087 2081
C1–H10 1.193 1.083 -2682
C1–H11 1.037 1.086 1933
C5–H12 1.177 1.082 -2704
C7–H13 1.173 1.086 -2276
C8–H14 0.996 1.090 3984
C8–H15 1.101 1.089 -381
C8–H16 1.072 1.086 528